Relaxed molecules, calculated positions (Å). Atoms in the order of the SMILES, hydrogens last

## N#C/C(=C\[SiH3])C1CC1

Bonds of each atom but hydrogen, with their lengths:
N1: C2 1.159
C2: N1 1.159, C3 1.442
C3: C2 1.442, C4 1.346, C6 1.486
C4: C3 1.346, Si5 1.869, H9 1.085
Si5: C4 1.869, H10 1.473, H11 1.474, H12 1.474
C6: C3 1.486, C7 1.498, C8 1.510, H13 1.081
C7: C6 1.498, C8 1.503, H14 1.079, H15 1.079
C8: C6 1.510, C7 1.503, H16 1.078, H17 1.079

Double bond: C3=C4
Triple bond: N1#C2

atom x y z
N1 -1.912 0.099 -2.392
C2 -1.248 0.161 -1.444
C3 -0.409 0.251 -0.275
C4 -0.747 -0.437 0.831
Si5 -2.249 -1.537 0.997
C6 0.791 1.110 -0.445
C7 1.974 0.980 0.464
C8 2.069 0.487 -0.953
H9 -0.085 -0.324 1.683
H10 -3.420 -0.889 0.382
H11 -2.489 -1.758 2.434
H12 -2.001 -2.835 0.343
H13 0.574 2.098 -0.827
H14 2.497 1.887 0.724
H15 1.938 0.236 1.244
H16 2.656 1.052 -1.659
H17 2.062 -0.581 -1.105

## NC[C@H]1NC(=O)[C@H]1CF

Bonds of each atom but hydrogen, with their lengths:
N1: C2 1.456, H10 1.009, H11 1.011
C2: N1 1.456, C3 1.513, H12 1.091, H13 1.097
C3: C2 1.513, N4 1.468, C7 1.562, H14 1.090
N4: C3 1.468, C5 1.366, H15 1.008
C5: N4 1.366, O6 1.202, C7 1.542
O6: C5 1.202
C7: C3 1.562, C5 1.542, C8 1.502, H16 1.088
C8: C7 1.502, F9 1.394, H17 1.087, H18 1.089
F9: C8 1.394

Double bond: C5=O6

atom x y z
N1 1.767 1.257 0.876
C2 1.067 -0.005 1.071
C3 0.679 -0.581 -0.273
N4 -0.022 -1.869 -0.208
C5 -1.113 -1.471 -0.927
O6 -2.096 -2.040 -1.319
C7 -0.578 -0.027 -1.016
C8 -1.470 0.971 -0.334
F9 -0.877 2.233 -0.343
H10 2.186 1.570 1.739
H11 1.121 1.975 0.576
H12 1.753 -0.705 1.550
H13 0.180 0.057 1.713
H14 1.555 -0.598 -0.921
H15 0.301 -2.797 0.015
H16 -0.376 0.280 -2.040
H17 -2.416 1.046 -0.865
H18 -1.661 0.708 0.705